Conformers, computed (gas phase, atoms numbered as in the SMILES, hydrogens last, machine-learned potential, ±0.4 kJ/mol)

**CN(c1ccccn1)[C@@H]1CCCCC[C@@H]2OCCC[C@H]21**

conformer,shape,ΔE (kJ/mol)
1,C1-N2-C3-C4 170°; C1-N2-C9-C10 43°; C14 on C15 equatorial; C9 on C20 equatorial,0.0
2,C1-N2-C3-C4 -10°; C1-N2-C9-C10 51°; C14 on C15 equatorial; C9 on C20 equatorial,2.4
3,C1-N2-C3-C4 -1°; C1-N2-C9-C10 -106°; C14 on C15 equatorial; C9 on C20 equatorial,4.0
4,C1-N2-C3-C4 -2°; C1-N2-C9-C10 -107°; C14 on C15 equatorial; C9 on C20 equatorial,8.4

**CN(c1ccccn1)[C@@H]1CCCCC[C@H]2OCCC[C@@H]12**

conformer,shape,ΔE (kJ/mol)
1,C1-N2-C3-C4 -5°; C1-N2-C9-C10 64°; C14 on C15 axial; C9 on C20 equatorial,0.0
2,C1-N2-C3-C4 8°; C1-N2-C9-C10 61°; C14 on C15 equatorial; C9 on C20 axial,3.0
3,C1-N2-C3-C4 -176°; C1-N2-C9-C10 70°; C14 on C15 axial; C9 on C20 equatorial,6.1
4,C1-N2-C3-C4 -178°; C1-N2-C9-C10 56°; C14 on C15 equatorial; C9 on C20 axial,7.4
5,C1-N2-C3-C4 3°; C1-N2-C9-C10 53°; C14 on C15 equatorial; C9 on C20 axial,10.7

**CN(c1ccccn1)[C@@H]1CCCCC[C@H]2OCCC[C@H]12**

conformer,shape,ΔE (kJ/mol)
1,C1-N2-C3-C4 3°; C1-N2-C9-C10 56°; C14 on C15 equatorial; C9 on C20 equatorial,0.0
2,C1-N2-C3-C4 -7°; C1-N2-C9-C10 45°; C14 on C15 equatorial; C9 on C20 equatorial,10.0
3,C1-N2-C3-C4 172°; C1-N2-C9-C10 40°; C14 on C15 equatorial; C9 on C20 equatorial,14.3
4,C1-N2-C3-C4 173°; C1-N2-C9-C10 39°; C14 on C15 equatorial; C9 on C20 equatorial,14.4

**CN(c1ccccn1)[C@@H]1CN[C@H]2CCCN[C@@H]2C1**

conformer,shape,ΔE (kJ/mol)
1,C1-N2-C3-C4 -170°; C1-N2-C9-C10 87°; N2 on C9 equatorial; C13 on C12 equatorial; N16 on C17 equatorial; N11 on C12 equatorial; C18 on C17 equatorial,0.0
2,C1-N2-C3-C4 179°; C1-N2-C9-C10 55°; N2 on C9 equatorial; C13 on C12 equatorial; N16 on C17 equatorial; N11 on C12 equatorial; C18 on C17 equatorial,2.0
3,C1-N2-C3-C4 4°; C1-N2-C9-C10 -127°; N2 on C9 equatorial; C13 on C12 equatorial; N16 on C17 equatorial; N11 on C12 equatorial; C18 on C17 equatorial,4.8
4,C1-N2-C3-C4 -9°; C1-N2-C9-C10 66°,25.2
5,C1-N2-C3-C4 -179°; C1-N2-C9-C10 58°,32.3

**CN(c1ccccn1)[C@@H]1CN[C@H]2CCCN[C@H]2C1**

conformer,shape,ΔE (kJ/mol)
1,C1-N2-C3-C4 -15°; C1-N2-C9-C10 53°,0.0
2,C1-N2-C3-C4 9°; C1-N2-C9-C10 63°,4.6
3,C1-N2-C3-C4 -179°; C1-N2-C9-C10 56°,7.0
4,C1-N2-C3-C4 -168°; C1-N2-C9-C10 74°,10.4
5,C1-N2-C3-C4 -174°; C1-N2-C9-C10 -136°,10.8

**CN(c1ccccn1)c1ccccc1P(C)C**

conformer,shape,ΔE (kJ/mol)
1,C1-N2-C3-C4 -175°; C1-N2-C9-C10 89°; C13-C14-P15-C16 108°,0.0
2,C1-N2-C3-C4 -168°; C1-N2-C9-C10 64°; C13-C14-P15-C16 -110°,4.4
3,C1-N2-C3-C4 -167°; C1-N2-C9-C10 62°; C13-C14-P15-C16 -9°,4.4